Enthalpies of isomers of C13H11Cl (calculated, isolated molecules, 298.15 K, ±1 kJ/mol)

isomer,enthalpy above the lowest of these (kJ/mol)
CC#C/C=C\C=C\c1ccc(Cl)cc1,0.0
CC#C/C=C/C=C/c1ccc(Cl)cc1,1.7
CC#C/C=C\C=C/c1ccc(Cl)cc1,11.3
CC#C/C=C/C=C\c1ccc(Cl)cc1,11.8